**Conformers, calculated (gas phase, atoms numbered as in the SMILES, hydrogens last, machine-learned potential, ±0.4 kJ/mol)**

O[P@H]CCF:

conformer: shape, energy above the lowest (kJ/mol)
1: H6-O1-P2-C3 41°; O1-P2-C3-C4 -62°; P2-C3-C4-F5 55°, 0.0
2: H6-O1-P2-C3 -135°; O1-P2-C3-C4 -50°; P2-C3-C4-F5 178°, 2.3
3: H6-O1-P2-C3 -134°; O1-P2-C3-C4 -50°; P2-C3-C4-F5 -67°, 4.5
4: H6-O1-P2-C3 -139°; O1-P2-C3-C4 79°; P2-C3-C4-F5 178°, 5.5
5: H6-O1-P2-C3 -137°; O1-P2-C3-C4 77°; P2-C3-C4-F5 64°, 7.2

O[P@H]C[SiH3]:

1: H5-O1-P2-C3 -135°; O1-P2-C3-Si4 -33°, 0.0
2: H5-O1-P2-C3 -134°; O1-P2-C3-Si4 -164°, 0.1
3: H5-O1-P2-C3 -131°; O1-P2-C3-Si4 76°, 3.2

O[P@H]Cc1ccco1:

1: H9-O1-P2-C3 42°; O1-P2-C3-C4 -48°; P2-C3-C4-C5 89°, 0.0
2: H9-O1-P2-C3 -123°; O1-P2-C3-C4 78°; P2-C3-C4-C5 -94°, 8.7
3: H9-O1-P2-C3 -131°; O1-P2-C3-C4 -52°; P2-C3-C4-C5 99°, 9.8
4: H9-O1-P2-C3 -131°; O1-P2-C3-C4 -165°; P2-C3-C4-C5 84°, 10.1

PCS:

1: H4-P1-C2-S3 47°; P1-C2-S3-H8 180°, 0.0
2: H4-P1-C2-S3 -51°; P1-C2-S3-H8 52°, 1.4
3: H4-P1-C2-S3 71°; P1-C2-S3-H8 54°, 1.7
4: H4-P1-C2-S3 168°; P1-C2-S3-H8 176°, 7.1